Calculated geometry (isolated molecules, Å, at the energy minimum):

**CC(=O)c1cc(C(N)=O)cc(-c2ccccc2)c1, C15H13NO2**

Rotational constants (GHz): 0.532, 0.281, 0.189

31
CC(=O)c1cc(C(N)=O)cc(-c2ccccc2)c1
C -0.6679 1.1453 -2.6110
C -2.8994 1.0063 -3.5114
H -1.2736 2.0391 -4.4601
N 4.3753 -1.4271 0.7491
C -0.4636 0.0697 0.9111
C -2.3747 -0.0470 -1.4092
H 2.4553 -0.7279 2.3999
H -4.3086 -0.1010 -2.3289
H -1.4838 0.3252 1.1616
H 1.5885 -0.2423 -1.7690
C -1.5848 1.4497 -3.6094
H -2.0620 -0.5011 3.2820
H 5.2802 -1.7249 0.4326
H -3.6116 1.2417 -4.2893
H -1.4343 0.1290 4.8207
C -1.0518 0.3938 -1.4975
O 3.9654 -0.5602 -1.2949
C -0.0763 0.0738 -0.4330
C 1.7703 -0.5300 1.5874
C 1.2481 -0.2254 -0.7431
H -1.5520 1.1790 3.3889
H -2.6812 -0.6524 -0.5665
C 3.5709 -0.8403 -0.1784
O 0.8744 -0.5547 4.2124
H 0.3480 1.5091 -2.6845
H 3.9923 -1.8623 1.5658
C 2.1702 -0.5309 0.2580
C -3.2915 0.2563 -2.4082
C -1.3365 0.1704 3.7410
C 0.0660 -0.2319 3.3652
C 0.4485 -0.2290 1.9188

**COB(O)c1c(S(C)(=O)=O)c(F)cc2c(N)c(C(F)(F)F)ccc12, C13H12BF4NO4S**

Rotational constants (GHz): 0.409, 0.127, 0.104

36
COB(O)c1c(S(C)(=O)=O)c(F)cc2c(N)c(C(F)(F)F)ccc12
B -0.1116 1.5627 -1.6766
C 0.4045 -2.2410 0.5251
H 1.7721 1.9355 -2.0365
O 0.7245 -1.9937 -3.8735
F 0.0272 -3.4074 -1.4545
H 0.5412 -3.1933 1.0142
F 2.3250 -0.2992 5.0408
C 0.5137 1.4405 1.1715
O 0.9197 2.3698 -2.0574
H 0.4096 2.3679 0.6270
C 0.3757 0.2047 0.4904
N 0.9149 -2.1701 3.3039
F 1.2813 1.5786 5.1558
C -1.6407 3.2486 -2.3994
H 0.8904 -2.1150 4.3071
C -1.8385 -1.7443 -3.4949
H 0.3563 -2.9322 2.9623
H -1.8638 -2.7442 -3.0712
H -1.0264 4.0586 -2.0111
C 0.9073 0.2593 3.2404
H -2.5435 -1.0769 -3.0065
S -0.2164 -1.0865 -3.2964
C 0.1554 -2.2395 -0.8120
O -0.2373 0.2867 -3.7238
H -2.0178 -1.7792 -4.5675
O -1.3795 2.0318 -1.7057
H -1.4344 3.1241 -3.4608
C 0.7639 -0.9737 2.6238
C 0.5150 -1.0080 1.2137
H -2.6906 3.4829 -2.2541
C 1.1839 0.3278 4.7114
H 0.8990 2.3983 3.0285
C 0.7853 1.4590 2.5099
C 0.1071 0.1793 -0.9143
F 0.2134 -0.2691 5.4337
C 0.0140 -1.0426 -1.5433

**CC(=O)OC/C=C/CN(C)C, C8H15NO2**

Rotational constants (GHz): 3.186, 0.348, 0.343

26
CC(=O)OC/C=C/CN(C)C
H 1.4565 0.9321 0.8701
H 3.7528 0.5875 1.9575
H 0.8050 -1.3255 -1.1349
C -0.6667 -0.1366 -0.2328
H -2.5425 -1.1649 -0.1717
H 0.9529 -1.7903 1.8059
H 2.4129 0.5657 -0.5714
C 0.5936 -0.5110 -0.4488
C -3.3532 0.9951 -1.1503
H 2.5111 -2.1157 2.5733
O -2.5241 0.1376 -1.7713
O -3.5349 1.0034 0.0408
H -1.5050 -1.5889 -1.5575
H -4.3686 1.3815 -2.9900
H -0.8920 0.6647 0.4614
C 1.9068 -1.3509 2.0886
C -1.8306 -0.7854 -0.9028
H 4.4793 -1.0228 1.7940
H 1.7133 -0.5461 2.8159
N 2.5979 -0.8616 0.9087
H -4.7913 2.4755 -1.6424
C -3.9917 1.9316 -2.1318
C 3.8714 -0.2769 1.2849
C 1.7838 0.1181 0.2016
H 4.4029 0.0514 0.3933
H -3.2396 2.6324 -2.4900